Calculated geometry and vibrations of CN1CC[C@@H](Oc2c[nH]nc2NC(=O)NC2CCCC2)OC1, C14H23N5O3 (gas phase, Å, at the energy minimum)

45
CN1CC[C@@H](Oc2c[nH]nc2NC(=O)NC2CCCC2)OC1
H 2.780 -1.841 -1.385
N 1.112 -0.681 -1.337
H -0.760 -2.776 4.685
C 0.268 2.200 -4.676
H -0.602 0.252 4.276
C -1.876 2.198 -5.894
C -0.435 -0.642 4.878
O -0.057 -1.040 1.987
H 1.100 -2.658 6.034
H 2.294 -1.505 6.644
C -1.958 1.321 -4.647
C 1.795 -0.808 4.138
H -2.451 3.110 -5.732
H 0.258 0.546 -2.630
C 1.796 -1.816 0.494
H 1.651 0.045 3.474
N -0.529 1.176 -2.583
N 0.968 -0.647 5.290
O -2.288 1.867 -1.313
H 2.438 -2.451 1.073
N 2.026 -1.523 -0.809
H 0.087 1.954 -6.833
H 2.839 -0.887 4.429
H -1.063 -0.567 5.765
H 0.623 -1.406 7.197
H -2.280 1.714 -6.781
C -0.911 1.958 -3.734
H -1.410 0.440 0.403
H -1.648 0.297 -4.871
H -0.233 3.587 -6.295
C 0.653 -1.129 0.829
H 0.106 -3.033 2.436
C -1.281 1.192 -1.462
C -0.373 2.539 -6.038
C 0.270 -0.437 -0.342
H -2.944 1.292 -4.189
H -1.306 2.908 -3.370
C 0.204 -2.066 2.934
H 0.849 1.278 -4.750
C 1.256 -1.617 6.337
H 0.936 2.977 -4.309
N -0.841 0.377 -0.423
O 1.527 -2.015 3.394
H -1.797 -1.801 3.644
C -0.795 -1.883 4.061

Vibrational wavenumbers, cm⁻¹: 10, 22, 30, 39, 49, 54, 69, 85, 95, 119, 157, 165, 184, 219, 238, 244, 270, 294, 342, 357, 381, 401, 414, 440, 459, 465, 487, 497, 532, 560, 573, 617, 626, 638, 697, 716, 734, 765, 771, 782, 802, 809, 829, 869, 871, 900, 912, 915, 943, 952, 962, 972, 986, 996, 998, 1034, 1064, 1070, 1077, 1089, 1098, 1131, 1135, 1157, 1164, 1187, 1191, 1210, 1224, 1236, 1248, 1255, 1259, 1280, 1294, 1314, 1324, 1328, 1330, 1340, 1349, 1360, 1363, 1373, 1384, 1394, 1401, 1412, 1416, 1425, 1458, 1479, 1483, 1491, 1495, 1500, 1500, 1502, 1509, 1514, 1524, 1526, 1601, 1610, 1647, 1756, 3001, 3031, 3033, 3052, 3053, 3054, 3061, 3065, 3067, 3068, 3086, 3094, 3105, 3106, 3116, 3118, 3122, 3126, 3142, 3294, 3542, 3647, 3715
Zero-point energy: 10.509 eV
Entropy at 298.15 K (vibrations below 60 cm^-1 counted as 60): 637.0 J/(mol K)
Rotational constants (GHz): 0.834, 0.101, 0.095